# Bonds broken and formed, calculated (gas phase, 298.15 K, bond dissociation enthalpies in kJ/mol, machine-learned potential, ±2 kJ/mol)

NC(=O)c1csc(CO)n1 + water, O → O=C(O)c1csc(CO)n1 + ammonia, N; broken C-N in NC(=O)c1csc(CO)n1 432, O-H in water, O 496; formed C-O in O=C(O)c1csc(CO)n1 461, N-H in ammonia, N 449; ΔH 928 - 910 = 18 kJ/mol

COCCC(=O)OCC#N + hydrogen bromide, Br → COCBr + CC(=O)OCC#N; broken C-C in COCCC(=O)OCC#N 349, Br-H in hydrogen bromide, Br 365; formed C-Br in COCBr 290, C-H in CC(=O)OCC#N 413; ΔH 714 - 703 = 11 kJ/mol